# Isomers (calculated, gas phase, 298.15 K)

## C7H12O3S2 (±2 kJ/mol)

| isomer | ΔH relative to the lowest isomer listed (kJ/mol) |
| --- | --- |
| C[S@](=O)[C@@H]1C[C@H]1/C=C/S(C)(=O)=O | 0 |
| C[S@](=O)/C=C(/C1CC1)S(C)(=O)=O | 25 |

## C9H10ClFO2 (±2 kJ/mol)

| isomer | ΔH relative to the lowest isomer listed (kJ/mol) |
| --- | --- |
| OC(O)(CCl)Cc1ccc(F)cc1 | 0 |
| OC(O)(CCCl)c1ccc(F)cc1 | 4 |
| CO[C@](O)(CCl)c1ccc(F)cc1 | 53 |

## C7H14BNO3S (±1 kJ/mol)

| isomer | ΔH relative to the lowest isomer listed (kJ/mol) |
| --- | --- |
| OB(O)[C@H]1NCS[C@@H]2CCOC[C@@H]21 | 0 |
| OB(O)[C@H]1NCS[C@H]2CCOC[C@@H]21 | 9 |
| OB(O)[C@H]1NCS[C@H]2CCOC[C@H]21 | 11 |
| OB(O)[C@H]1NCS[C@@H]2CCOC[C@H]21 | 29 |

## C11H13N3O (±1 kJ/mol)

| isomer | ΔH relative to the lowest isomer listed (kJ/mol) |
| --- | --- |
| [N-]=[N+]=N[C@H]1C[C@H](Cc2ccccc2)CO1 | 0 |
| [N-]=[N+]=N[C@H]1C[C@@H](Cc2ccccc2)CO1 | 1 |